## Conformers (calculated, isolated molecules, atoms numbered as in the SMILES, hydrogens last, ±0.1 kcal/mol)

### C=CCCOC(=S)Cc1ccc([N+](=O)[O-])cc1

conformer,shape,energy above the lowest (kcal/mol)
1,C1-C2-C3-C4 0°; C2-C3-C4-O5 -68°; C3-C4-O5-C6 176°; C4-O5-C6-S7 3°; O5-C6-C8-C9 78°,0.00
2,C1-C2-C3-C4 119°; C2-C3-C4-O5 62°; C3-C4-O5-C6 -172°; C4-O5-C6-S7 -4°; O5-C6-C8-C9 -68°,0.12
3,C1-C2-C3-C4 119°; C2-C3-C4-O5 -65°; C3-C4-O5-C6 161°; C4-O5-C6-S7 5°; O5-C6-C8-C9 57°,0.17
4,C1-C2-C3-C4 -120°; C2-C3-C4-O5 -63°; C3-C4-O5-C6 -180°; C4-O5-C6-S7 -1°; O5-C6-C8-C9 -79°,0.48
5,C1-C2-C3-C4 117°; C2-C3-C4-O5 180°; C3-C4-O5-C6 -179°; C4-O5-C6-S7 0°; O5-C6-C8-C9 -79°,0.56

### C=CCCOC(C)=S

conformer,shape,energy above the lowest (kcal/mol)
1,C1-C2-C3-C4 -117°; C2-C3-C4-O5 -64°; C3-C4-O5-C6 180°; C4-O5-C6-C7 -180°,0.00
2,C1-C2-C3-C4 115°; C2-C3-C4-O5 175°; C3-C4-O5-C6 179°; C4-O5-C6-C7 179°,0.08
3,C1-C2-C3-C4 122°; C2-C3-C4-O5 -65°; C3-C4-O5-C6 174°; C4-O5-C6-C7 -180°,0.12
4,C1-C2-C3-C4 120°; C2-C3-C4-O5 -55°; C3-C4-O5-C6 -82°; C4-O5-C6-C7 178°,0.31
5,C1-C2-C3-C4 111°; C2-C3-C4-O5 174°; C3-C4-O5-C6 85°; C4-O5-C6-C7 -180°,0.41

18
C=CCCOC(C)=S conformer 1, 0.00 kcal/mol
C -1.115 2.188 2.083
C -0.591 1.058 1.613
C 0.808 0.943 1.092
C 0.863 0.569 -0.375
O 0.282 -0.738 -0.500
C 0.208 -1.283 -1.713
C -0.431 -2.634 -1.624
S 0.735 -0.590 -3.092
H -2.133 2.231 2.443
H -0.535 3.101 2.122
H -1.196 0.159 1.584
H 1.363 0.193 1.660
H 1.324 1.896 1.214
H 0.296 1.263 -0.995
H 1.885 0.533 -0.750
H -1.421 -2.538 -1.180
H 0.165 -3.272 -0.973
H -0.507 -3.080 -2.609

18
C=CCCOC(C)=S conformer 2, 0.08 kcal/mol
C 3.014 -1.625 -0.965
C 2.463 -0.681 -0.205
C 1.225 0.078 -0.568
C 0.106 -0.233 0.404
O -1.001 0.611 0.058
C -2.122 0.505 0.769
C -3.137 1.484 0.264
S -2.357 -0.525 2.010
H 3.905 -2.150 -0.655
H 2.586 -1.892 -1.923
H 2.916 -0.439 0.751
H 1.421 1.152 -0.538
H 0.911 -0.174 -1.581
H 0.391 -0.031 1.437
H -0.207 -1.275 0.342
H -2.762 2.496 0.417
H -4.076 1.358 0.789
H -3.280 1.342 -0.806

18
C=CCCOC(C)=S conformer 3, 0.12 kcal/mol
C -2.320 -0.999 -1.257
C -1.653 -1.304 -0.146
C -0.232 -1.773 -0.111
C 0.650 -0.878 0.733
O 0.702 0.398 0.081
C 1.318 1.403 0.697
C 1.249 2.633 -0.153
S 2.047 1.315 2.154
H -3.346 -0.663 -1.220
H -1.855 -1.078 -2.230
H -2.149 -1.205 0.814
H -0.183 -2.774 0.327
H 0.169 -1.839 -1.123
H 1.664 -1.266 0.824
H 0.250 -0.743 1.738
H 1.631 3.491 0.388
H 0.218 2.805 -0.461
H 1.840 2.476 -1.055

18
C=CCCOC(C)=S conformer 4, 0.31 kcal/mol
C -1.533 0.764 -1.876
C -1.587 1.094 -0.586
C -1.578 0.096 0.529
C -0.398 0.280 1.467
O 0.850 0.243 0.754
C 1.396 -0.930 0.448
C 2.655 -0.704 -0.329
S 0.813 -2.400 0.857
H -1.486 -0.272 -2.184
H -1.539 1.516 -2.652
H -1.625 2.141 -0.305
H -1.572 -0.917 0.130
H -2.481 0.203 1.138
H -0.408 1.268 1.922
H -0.388 -0.488 2.238
H 3.105 -1.650 -0.608
H 3.351 -0.124 0.276
H 2.426 -0.120 -1.219

### C=CCOC(=S)CC#N

conformer,shape,energy above the lowest (kcal/mol)
1,C1-C2-C3-O4 125°; C2-C3-O4-C5 176°; C3-O4-C5-S6 2°; O4-C5-C7-C8 54°,0.00
2,C1-C2-C3-O4 -5°; C2-C3-O4-C5 176°; C3-O4-C5-S6 0°; O4-C5-C7-C8 29°,0.05
3,C1-C2-C3-O4 121°; C2-C3-O4-C5 180°; C3-O4-C5-S6 -2°; O4-C5-C7-C8 -53°,0.24
4,C1-C2-C3-O4 5°; C2-C3-O4-C5 87°; C3-O4-C5-S6 4°; O4-C5-C7-C8 61°,0.33
5,C1-C2-C3-O4 -121°; C2-C3-O4-C5 86°; C3-O4-C5-S6 6°; O4-C5-C7-C8 54°,0.52

16
C=CCOC(=S)CC#N conformer 1, 0.00 kcal/mol
C -0.402 -2.873 1.275
C 0.276 -1.744 1.085
C 0.399 -1.095 -0.248
O -0.060 0.266 -0.101
C 0.028 1.067 -1.151
S 0.558 0.677 -2.636
C -0.482 2.446 -0.781
C 0.190 2.977 0.405
N 0.732 3.403 1.333
H -0.922 -3.359 0.461
H -0.447 -3.344 2.246
H 0.790 -1.261 1.906
H 1.431 -1.059 -0.599
H -0.205 -1.593 -1.005
H -1.550 2.374 -0.571
H -0.335 3.118 -1.620

16
C=CCOC(=S)CC#N conformer 2, 0.05 kcal/mol
C -0.713 2.277 -0.753
C -0.674 1.332 -1.688
C -0.293 -0.092 -1.466
O 0.131 -0.246 -0.106
C 0.432 -1.458 0.326
S 0.388 -2.842 -0.525
C 0.901 -1.397 1.767
C 0.319 -0.287 2.521
N -0.140 0.585 3.123
H -1.009 3.283 -1.009
H -0.456 2.072 0.276
H -0.943 1.565 -2.711
H 0.524 -0.401 -2.121
H -1.129 -0.769 -1.649
H 1.986 -1.282 1.760
H 0.675 -2.340 2.255

16
C=CCOC(=S)CC#N conformer 3, 0.24 kcal/mol
C -1.230 -2.252 1.705
C -1.031 -1.783 0.476
C -1.186 -0.343 0.135
O 0.080 0.111 -0.393
C 0.174 1.375 -0.773
S -1.005 2.493 -0.748
C 1.572 1.650 -1.288
C 2.602 1.259 -0.325
N 3.417 0.967 0.440
H -1.144 -3.305 1.927
H -1.489 -1.590 2.520
H -0.765 -2.450 -0.334
H -1.945 -0.173 -0.629
H -1.436 0.259 1.008
H 1.719 1.077 -2.205
H 1.666 2.706 -1.517

16
C=CCOC(=S)CC#N conformer 4, 0.33 kcal/mol
C -0.731 -1.126 1.677
C -1.729 -0.806 0.860
C -1.665 0.222 -0.223
O -0.348 0.773 -0.368
C 0.523 0.155 -1.158
S 0.268 -1.146 -2.093
C 1.853 0.877 -1.077
C 2.374 0.858 0.290
N 2.774 0.817 1.374
H -0.866 -1.881 2.436
H 0.236 -0.647 1.617
H -2.691 -1.296 0.951
H -1.980 -0.199 -1.178
H -2.292 1.079 0.016
H 2.564 0.404 -1.745
H 1.710 1.915 -1.381

### C=CCOC(=S)CC=C

conformer,shape,energy above the lowest (kcal/mol)
1,C1-C2-C3-O4 124°; C2-C3-O4-C5 178°; C3-O4-C5-S6 -1°; O4-C5-C7-C8 -72°; C5-C7-C8-C9 -117°,0.00
2,C1-C2-C3-O4 123°; C2-C3-O4-C5 179°; C3-O4-C5-S6 1°; O4-C5-C7-C8 72°; C5-C7-C8-C9 117°,0.03
3,C1-C2-C3-O4 124°; C2-C3-O4-C5 176°; C3-O4-C5-S6 2°; O4-C5-C7-C8 87°; C5-C7-C8-C9 -115°,0.06
4,C1-C2-C3-O4 2°; C2-C3-O4-C5 -178°; C3-O4-C5-S6 -1°; O4-C5-C7-C8 -84°; C5-C7-C8-C9 114°,0.26
5,C1-C2-C3-O4 117°; C2-C3-O4-C5 85°; C3-O4-C5-S6 1°; O4-C5-C7-C8 71°; C5-C7-C8-C9 117°,0.28

19
C=CCOC(=S)CC=C conformer 1, 0.00 kcal/mol
C 0.025 0.233 3.642
C -0.812 0.351 2.614
C -0.482 1.132 1.391
O -0.618 0.244 0.266
C -0.413 0.743 -0.952
S -0.037 2.291 -1.294
C -0.543 -0.353 -1.978
C 0.632 -1.287 -1.903
C 1.498 -1.451 -2.900
H -0.252 -0.308 4.535
H 1.008 0.684 3.616
H -1.793 -0.107 2.646
H 0.536 1.521 1.416
H -1.161 1.972 1.242
H -1.465 -0.899 -1.766
H -0.609 0.096 -2.964
H 0.763 -1.825 -0.972
H 1.389 -0.912 -3.832
H 2.337 -2.125 -2.808

19
C=CCOC(=S)CC=C conformer 2, 0.03 kcal/mol
C 3.227 1.796 1.085
C 2.357 1.299 0.210
C 1.752 -0.053 0.354
O 0.322 0.116 0.359
C -0.435 -0.976 0.457
S 0.115 -2.503 0.596
C -1.891 -0.593 0.388
C -2.264 -0.175 -1.006
C -3.157 -0.824 -1.748
H 3.511 1.237 1.967
H 3.681 2.765 0.942
H 2.074 1.867 -0.668
H 2.057 -0.540 1.279
H 2.009 -0.712 -0.477
H -2.491 -1.441 0.704
H -2.048 0.239 1.079
H -1.751 0.692 -1.404
H -3.672 -1.697 -1.370
H -3.397 -0.498 -2.749

19
C=CCOC(=S)CC=C conformer 3, 0.06 kcal/mol
C -2.920 2.169 -0.746
C -1.637 1.862 -0.574
C -1.124 1.170 0.639
O -0.438 -0.015 0.194
C 0.185 -0.755 1.105
S 0.217 -0.465 2.710
C 0.919 -1.888 0.433
C 2.286 -1.430 0.009
C 2.678 -1.349 -1.260
H -3.663 1.898 -0.007
H -3.259 2.701 -1.622
H -0.901 2.133 -1.322
H -1.927 0.885 1.318
H -0.412 1.782 1.194
H 1.000 -2.707 1.145
H 0.349 -2.214 -0.437
H 2.959 -1.144 0.809
H 2.017 -1.623 -2.070
H 3.671 -1.010 -1.518

19
C=CCOC(=S)CC=C conformer 4, 0.26 kcal/mol
C -1.828 -1.271 1.820
C -2.524 -0.653 0.870
C -1.958 -0.042 -0.367
O -0.548 -0.269 -0.399
C 0.145 0.233 -1.416
S -0.474 1.075 -2.668
C 1.613 -0.044 -1.220
C 2.217 1.005 -0.329
C 2.707 0.756 0.882
H -2.326 -1.681 2.685
H -0.756 -1.376 1.753
H -3.599 -0.556 0.959
H -2.406 -0.469 -1.266
H -2.142 1.034 -0.401
H 2.092 -0.031 -2.197
H 1.731 -1.028 -0.767
H 2.224 2.015 -0.724
H 2.704 -0.244 1.295
H 3.128 1.545 1.489

### C=CCOC(=S)CCCO

conformer,shape,energy above the lowest (kcal/mol)
1,C1-C2-C3-O4 -125°; C2-C3-O4-C5 -177°; C3-O4-C5-S6 -1°; O4-C5-C7-C8 -79°; C5-C7-C8-C9 -56°,0.00
2,C1-C2-C3-O4 0°; C2-C3-O4-C5 -179°; C3-O4-C5-S6 0°; O4-C5-C7-C8 -79°; C5-C7-C8-C9 -56°,0.16
3,C1-C2-C3-O4 6°; C2-C3-O4-C5 -178°; C3-O4-C5-S6 1°; O4-C5-C7-C8 94°; C5-C7-C8-C9 -54°,0.83
4,C1-C2-C3-O4 125°; C2-C3-O4-C5 177°; C3-O4-C5-S6 3°; O4-C5-C7-C8 135°; C5-C7-C8-C9 -73°,1.26
5,C1-C2-C3-O4 -1°; C2-C3-O4-C5 180°; C3-O4-C5-S6 0°; O4-C5-C7-C8 78°; C5-C7-C8-C9 177°,1.84

### C=CCOC(=S)CCO

conformer,shape,energy above the lowest (kcal/mol)
1,C1-C2-C3-O4 -121°; C2-C3-O4-C5 -180°; C3-O4-C5-S6 1°; O4-C5-C7-C8 59°; C5-C7-C8-O9 -76°,0.00
2,C1-C2-C3-O4 120°; C2-C3-O4-C5 176°; C3-O4-C5-S6 0°; O4-C5-C7-C8 57°; C5-C7-C8-O9 -76°,0.26
3,C1-C2-C3-O4 114°; C2-C3-O4-C5 85°; C3-O4-C5-S6 1°; O4-C5-C7-C8 71°; C5-C7-C8-O9 -73°,0.38
4,C1-C2-C3-O4 -1°; C2-C3-O4-C5 90°; C3-O4-C5-S6 1°; O4-C5-C7-C8 65°; C5-C7-C8-O9 -74°,0.78
5,C1-C2-C3-O4 10°; C2-C3-O4-C5 -175°; C3-O4-C5-S6 1°; O4-C5-C7-C8 -11°; C5-C7-C8-O9 71°,0.84

19
C=CCOC(=S)CCO conformer 1, 0.00 kcal/mol
C 1.274 -2.599 1.651
C 1.628 -1.466 1.050
C 0.966 -0.164 1.337
O 0.413 0.311 0.092
C -0.236 1.483 0.092
S -0.442 2.434 1.397
C -0.776 1.771 -1.279
C -1.741 0.686 -1.764
O -1.095 -0.498 -2.179
H 0.465 -2.620 2.370
H 1.783 -3.529 1.446
H 2.436 -1.454 0.329
H 0.163 -0.266 2.065
H 1.664 0.590 1.703
H -1.283 2.731 -1.246
H 0.056 1.832 -1.984
H -2.480 0.480 -0.983
H -2.273 1.060 -2.635
H -0.524 -0.783 -1.461

19
C=CCOC(=S)CCO conformer 2, 0.26 kcal/mol
C -3.449 0.325 -0.300
C -2.321 0.314 0.405
C -1.343 -0.806 0.344
O -0.090 -0.254 -0.112
C 0.975 -1.065 -0.178
S 0.968 -2.645 0.213
C 2.179 -0.297 -0.642
C 2.493 0.902 0.254
O 1.625 1.998 0.052
H -3.693 -0.483 -0.977
H -4.158 1.135 -0.215
H -2.087 1.130 1.078
H -1.173 -1.262 1.320
H -1.656 -1.587 -0.347
H 1.996 0.067 -1.655
H 3.024 -0.979 -0.661
H 2.489 0.585 1.302
H 3.492 1.261 0.020
H 0.726 1.662 0.097

19
C=CCOC(=S)CCO conformer 3, 0.38 kcal/mol
C 2.496 1.974 0.038
C 2.030 0.728 -0.013
C 1.377 0.070 1.155
O -0.019 -0.194 0.878
C -0.359 -1.317 0.234
S 0.671 -2.471 -0.279
C -1.839 -1.330 -0.008
C -2.233 -0.304 -1.075
O -2.173 1.030 -0.619
H 2.414 2.566 0.940
H 2.979 2.430 -0.813
H 2.117 0.138 -0.917
H 1.857 -0.874 1.408
H 1.361 0.732 2.016
H -2.362 -1.087 0.919
H -2.123 -2.325 -0.338
H -1.608 -0.449 -1.962
H -3.268 -0.479 -1.362
H -1.317 1.162 -0.203

19
C=CCOC(=S)CCO conformer 4, 0.78 kcal/mol
C 0.457 1.169 -1.948
C 0.127 2.136 -1.098
C -0.400 1.940 0.286
O -0.557 0.557 0.624
C 0.464 -0.103 1.198
S 1.910 0.535 1.581
C 0.078 -1.540 1.402
C -0.143 -2.267 0.074
O -1.347 -1.909 -0.571
H 0.375 0.123 -1.689
H 0.827 1.406 -2.934
H 0.227 3.174 -1.392
H -1.400 2.361 0.377
H 0.255 2.413 1.018
H -0.847 -1.584 1.980
H 0.873 -2.028 1.959
H 0.721 -2.100 -0.578
H -0.209 -3.335 0.268
H -1.412 -0.950 -0.558